Geometry (computed, isolated molecules, Å, at the energy minimum):

Nc1ccc(Oc2ccccc2)cc1, C12H11NO

Rotational constants (GHz): 2.127, 0.338, 0.324

25
Nc1ccc(Oc2ccccc2)cc1 C12H11NO
N 3.971 2.173 0.830
H -3.332 -3.852 0.331
C -2.998 -0.674 -0.810
C 2.481 1.350 -0.901
C -0.896 -1.498 0.056
C 2.702 1.754 0.416
H 4.132 2.074 1.819
C -2.861 -2.910 0.089
H 4.728 1.772 0.301
C -3.598 -1.885 -0.500
H 1.034 0.676 -2.346
H -0.495 1.486 1.550
C 0.145 1.042 -0.441
C 1.208 0.991 -1.328
C -1.515 -2.708 0.362
H 0.152 -1.349 0.268
H -4.647 -2.028 -0.718
C 1.618 1.802 1.297
H 1.773 2.127 2.317
C 0.346 1.449 0.871
O -1.128 0.735 -0.888
H -0.931 -3.496 0.816
C -1.646 -0.484 -0.530
H 3.310 1.321 -1.597
H -3.554 0.133 -1.265

O=C(O)Cc1ccc(C2CCC2)cc1, C12H14O2

Rotational constants (GHz): 1.962, 0.289, 0.280

28
O=C(O)Cc1ccc(C2CCC2)cc1 C12H14O2
C -1.370 0.371 1.600
C -0.397 0.619 -0.598
O -3.205 -1.706 3.000
C -0.182 -0.206 2.037
H -3.843 -2.385 2.747
H -2.389 1.222 -0.085
H -0.094 -0.535 3.064
H 1.806 -0.817 1.519
C -3.528 -0.603 2.294
H -0.497 0.948 -1.624
C 2.505 1.082 -1.891
H 2.566 0.519 -4.085
H 3.347 1.619 -1.459
C 2.763 0.139 -3.086
C -1.467 0.780 0.270
H 1.933 -1.905 -2.523
C 1.954 -0.136 -1.104
C 0.888 -0.367 1.162
C 1.737 -0.836 -2.470
H 0.733 -0.639 -2.845
H 2.776 -0.623 -0.577
H -3.074 1.452 2.338
C 0.800 0.041 -0.167
H 1.706 1.789 -2.111
O -4.470 -0.562 1.547
H 3.770 -0.274 -3.053
C -2.551 0.519 2.530
H -2.219 0.494 3.566

O=C(O)Cc1ccc(O)cc1, C8H8O3

Rotational constants (GHz): 2.758, 0.592, 0.543

19
O=C(O)Cc1ccc(O)cc1 C8H8O3
H -2.797 -1.273 0.356
H 1.871 -1.893 -0.050
H 1.158 1.648 0.831
C 0.468 -0.304 0.274
H -0.543 -2.129 -0.223
O 1.638 -1.203 -2.430
C 1.840 -0.807 -0.107
C -1.923 -0.646 0.457
H 1.846 -0.824 -3.293
H -1.084 2.499 1.406
C -2.076 0.658 0.913
C -0.657 -1.116 0.139
C 2.173 -0.374 -1.511
O 2.805 0.605 -1.807
C 0.297 1.000 0.729
H -3.308 1.988 1.502
O -3.340 1.074 1.213
C -0.965 1.484 1.050
H 2.597 -0.387 0.550